Calculated conformers (gas phase, atoms numbered as in the SMILES, hydrogens last, ±0.1 kcal/mol)

O=C(COC(F)(F)F)O/N=C\[N+](=O)[O-]

conformer,shape,relative energy (kcal/mol)
1,O1-C2-C3-O4 3°; C2-C3-O4-C5 95°; C3-O4-C5-F6 67°; O1-C2-O9-N10 1°; C2-O9-N10-C11 178°,0.00
2,O1-C2-C3-O4 3°; C2-C3-O4-C5 95°; C3-O4-C5-F6 66°; O1-C2-O9-N10 3°; C2-O9-N10-C11 -175°,0.02
3,O1-C2-C3-O4 -3°; C2-C3-O4-C5 -178°; C3-O4-C5-F6 -59°; O1-C2-O9-N10 -2°; C2-O9-N10-C11 178°,0.26

O=C(COc1ccccc1)O/N=C/CO

conformer,shape,relative energy (kcal/mol)
1,O1-C2-C3-O4 -161°; C2-C3-O4-C5 70°; C3-O4-C5-C6 179°; O1-C2-O11-N12 2°; C2-O11-N12-C13 175°; hydrogen bond O15-H···N12 2.08 Å,0.00
2,O1-C2-C3-O4 160°; C2-C3-O4-C5 -70°; C3-O4-C5-C6 -179°; O1-C2-O11-N12 -2°; C2-O11-N12-C13 -179°; hydrogen bond O15-H···N12 2.08 Å,0.01
3,O1-C2-C3-O4 -160°; C2-C3-O4-C5 69°; C3-O4-C5-C6 2°; O1-C2-O11-N12 0°; C2-O11-N12-C13 170°,0.91
4,O1-C2-C3-O4 -162°; C2-C3-O4-C5 70°; C3-O4-C5-C6 1°; O1-C2-O11-N12 1°; C2-O11-N12-C13 176°,0.94
5,O1-C2-C3-O4 -159°; C2-C3-O4-C5 70°; C3-O4-C5-C6 -1°; O1-C2-O11-N12 6°; C2-O11-N12-C13 -172°,0.98

O=C(COc1ccccc1)O/N=C\CO

conformer,shape,relative energy (kcal/mol)
1,O1-C2-C3-O4 164°; C2-C3-O4-C5 -66°; C3-O4-C5-C6 173°; O1-C2-O11-N12 1°; C2-O11-N12-C13 -159°,0.00
2,O1-C2-C3-O4 -159°; C2-C3-O4-C5 -180°; C3-O4-C5-C6 -1°; O1-C2-O11-N12 8°; C2-O11-N12-C13 173°,1.36
3,O1-C2-C3-O4 0°; C2-C3-O4-C5 77°; C3-O4-C5-C6 -3°; O1-C2-O11-N12 177°; C2-O11-N12-C13 -179°,1.48

O=C(COc1ccccc1)O/N=C/S

conformer,shape,relative energy (kcal/mol)
1,O1-C2-C3-O4 -162°; C2-C3-O4-C5 70°; C3-O4-C5-C6 178°; O1-C2-O11-N12 0°; C2-O11-N12-C13 167°,0.00
2,O1-C2-C3-O4 -164°; C2-C3-O4-C5 69°; C3-O4-C5-C6 0°; O1-C2-O11-N12 -1°; C2-O11-N12-C13 158°,0.03
3,O1-C2-C3-O4 1°; C2-C3-O4-C5 -78°; C3-O4-C5-C6 -176°; O1-C2-O11-N12 -179°; C2-O11-N12-C13 179°,0.76
4,O1-C2-C3-O4 -6°; C2-C3-O4-C5 -75°; C3-O4-C5-C6 -178°; O1-C2-O11-N12 0°; C2-O11-N12-C13 -175°,0.79

O=C(COc1ccccc1)O/N=C/c1ccco1

conformer,shape,relative energy (kcal/mol)
1,O1-C2-C3-O4 -161°; C2-C3-O4-C5 70°; C3-O4-C5-C6 0°; O1-C2-O11-N12 3°; C2-O11-N12-C13 -180°,0.00
2,O1-C2-C3-O4 0°; C2-C3-O4-C5 78°; C3-O4-C5-C6 176°; O1-C2-O11-N12 178°; C2-O11-N12-C13 -179°,0.11
3,O1-C2-C3-O4 159°; C2-C3-O4-C5 -70°; C3-O4-C5-C6 1°; O1-C2-O11-N12 -1°; C2-O11-N12-C13 -177°,0.54
4,O1-C2-C3-O4 -163°; C2-C3-O4-C5 71°; C3-O4-C5-C6 -2°; O1-C2-O11-N12 -2°; C2-O11-N12-C13 167°,0.55
5,O1-C2-C3-O4 -7°; C2-C3-O4-C5 -75°; C3-O4-C5-C6 -178°; O1-C2-O11-N12 0°; C2-O11-N12-C13 -175°,0.65

O=C(COc1ccccc1)O/N=C\c1ccco1

conformer,shape,relative energy (kcal/mol)
1,O1-C2-C3-O4 -163°; C2-C3-O4-C5 73°; C3-O4-C5-C6 176°; O1-C2-O11-N12 1°; C2-O11-N12-C13 176°,0.00
2,O1-C2-C3-O4 -163°; C2-C3-O4-C5 73°; C3-O4-C5-C6 -5°; O1-C2-O11-N12 2°; C2-O11-N12-C13 174°,0.02
3,O1-C2-C3-O4 0°; C2-C3-O4-C5 -78°; C3-O4-C5-C6 -176°; O1-C2-O11-N12 -178°; C2-O11-N12-C13 180°,0.79
4,O1-C2-C3-O4 -163°; C2-C3-O4-C5 -178°; C3-O4-C5-C6 -178°; O1-C2-O11-N12 1°; C2-O11-N12-C13 -179°,1.53